Computed isomers (isolated molecules, 298.15 K, from a machine-learned potential, ±0.8 kJ/mol):

C14H18:

isomer: ΔH relative to the lowest isomer listed (kJ/mol)
C=Cc1cccc(/C=C\CC(C)C)c1: 7.0
C=Cc1cccc(/C=C/CC(C)C)c1: 0.0

C6H8FNO:

C#CC/C(=N/CF)OC: 14.8
C#CC/C(=N\CF)OC: 0.0

C7H11FOS:

C[S@](=O)C1=CCC[C@@H]1CF: 1.3
C[S@](=O)C1=CCC[C@H]1CF: 0.0